Computed conformers (gas phase, atoms numbered as in the SMILES, hydrogens last, machine-learned potential, ±0.4 kJ/mol):

C#CCC(=O)CC(C)=O:

| conformer | shape | ΔE (kJ/mol) |
| --- | --- | --- |
| 1 | C2-C3-C4-O5 150°; C3-C4-C6-C7 -55°; C4-C6-C7-C8 163° | 0.00 |
| 2 | C2-C3-C4-O5 152°; C3-C4-C6-C7 -55°; C4-C6-C7-C8 162° | 0.00 |
| 3 | C2-C3-C4-O5 -120°; C3-C4-C6-C7 89°; C4-C6-C7-C8 93° | 2.32 |

C#CCC(=O)CC1CC1:

| conformer | shape | ΔE (kJ/mol) |
| --- | --- | --- |
| 1 | C2-C3-C4-O5 -132°; C3-C4-C6-C7 67°; C4-C6-C7-C8 -87° | 0.00 |
| 2 | C2-C3-C4-O5 -142°; C3-C4-C6-C7 55°; C4-C6-C7-C8 142° | 0.64 |
| 3 | C2-C3-C4-O5 148°; C3-C4-C6-C7 -169°; C4-C6-C7-C8 159° | 1.85 |
| 4 | C2-C3-C4-O5 -130°; C3-C4-C6-C7 -175°; C4-C6-C7-C8 159° | 2.12 |
| 5 | C2-C3-C4-O5 119°; C3-C4-C6-C7 165°; C4-C6-C7-C8 -157° | 2.26 |